**Computed deprotonation enthalpies (gas phase, 298.15 K, machine-learned potential, ±2 kJ/mol)**

**CC(=O)OCNC(=O)COP(=O)(O)O**

ion formed: atom, deprotonation enthalpy (kJ/mol)
CC(=O)OCNC(=O)COP(=O)([O-])O: O, 1327
[CH2-]C(=O)OCNC(=O)COP(=O)(O)O: C, 1466

**CC(=O)OCNC(=O)COS(=O)(=O)O**

CC(=O)OCNC(=O)COS(=O)(=O)[O-]: O, 1289
[CH2-]C(=O)OCNC(=O)COS(=O)(=O)O: C, 1445

**CC(=O)OCNC(=O)CS(C)(=O)=O**

CC(=O)OC[N-]C(=O)CS(C)(=O)=O: N, 1429
CC(=O)OCNC(=O)[CH-]S(C)(=O)=O: C, 1440
[CH2-]S(=O)(=O)CC(=O)NCOC(C)=O: C, 1485
[CH2-]C(=O)OCNC(=O)CS(C)(=O)=O: C, 1494

**CC(=O)OCNC(=O)Cc1ccc(C)cc1**

CC(=O)OC[N-]C(=O)Cc1ccc(C)cc1: N, 1474
CC(=O)OCNC(=O)[CH-]c1ccc(C)cc1: C, 1497
[CH2-]C(=O)OCNC(=O)Cc1ccc(C)cc1: C, 1512

**CC(=O)OCNC(=O)Cc1ccc(F)cc1**

CC(=O)OC[N-]C(=O)Cc1ccc(F)cc1: N, 1461
CC(=O)OCNC(=O)[CH-]c1ccc(F)cc1: C, 1464
[CH2-]C(=O)OCNC(=O)Cc1ccc(F)cc1: C, 1505

**CC(=O)OCNC(=O)Cc1ccc([N+](=O)[O-])cc1**

CC(=O)OCNC(=O)[CH-]c1ccc([N+](=O)[O-])cc1: C, 1406
CC(=O)OC[N-]C(=O)Cc1ccc([N+](=O)[O-])cc1: N, 1434
[CH2-]C(=O)OCNC(=O)Cc1ccc([N+](=O)[O-])cc1: C, 1481

**CC(=O)OCNC(=O)Cc1ccccc1**

CC(=O)OC[N-]C(=O)Cc1ccccc1: N, 1471
CC(=O)OCNC(=O)[CH-]c1ccccc1: C, 1492
[CH2-]C(=O)OCNC(=O)Cc1ccccc1: C, 1510

**CC(C)(C)CC(=O)NCC#N**

CC(C)(C)CC(=O)[N-]CC#N: N, 1433
CC(C)(C)CC(=O)N[CH-]C#N: C, 1503
CC(C)(C)[CH-]C(=O)NCC#N: C, 1521

**CC(C)(C)CC(=O)NCCc1ccccc1**

CC(C)(C)CC(=O)[N-]CCc1ccccc1: N, 1486
CC(C)(C)[CH-]C(=O)NCCc1ccccc1: C, 1547

**CC(C)(C)CC(=O)NCCl**

CC(C)(C)CC(=O)[N-]CCl: N, 1451
CC(C)(C)[CH-]C(=O)NCCl: C, 1514

**CC(C)(C)CC(=O)NCF**

CC(C)(C)CC(=O)[N-]CF: N, 1470
CC(C)(C)[CH-]C(=O)NCF: C, 1530